## Electron affinities of radicals (calculated, isolated molecules, 298.15 K, from a machine-learned potential, ±0.02 eV)

| radical | anion | electron affinity (eV) |
| --- | --- | --- |
| COC(=O)[CH][SiH3] | COC(=O)[CH-][SiH3] | 2.300 |
| COC(=O)[CH]c1ccc(C#N)cc1 | COC(=O)[CH-]c1ccc(C#N)cc1 | 2.605 |
| COC(=O)[CH]c1ccc(Cl)cc1 | COC(=O)[CH-]c1ccc(Cl)cc1 | 2.168 |
| COC(=O)[CH]c1cccs1 | COC(=O)[CH-]c1cccs1 | 1.887 |
| CO[CH]C(=O)C(=O)O | CO[CH-]C(=O)C(=O)O | 2.454 |
| CO[CH]C(=O)CC1CCC1 | CO[CH-]C(=O)CC1CCC1 | 1.516 |
| COCC(=O)[CH]C1CCC1 | COCC(=O)[CH-]C1CCC1 | 1.880 |
| CO[CH]C(=O)CF | CO[CH-]C(=O)CF | 1.732 |
| COCC(=O)[CH]F | COCC(=O)[CH-]F | 1.978 |
| COC[CH]C(=O)C(F)(F)F | COC[CH-]C(=O)C(F)(F)F | 2.676 |
| COC[CH]C(=O)c1ccc(C#N)cc1 | COC[CH-]C(=O)c1ccc(C#N)cc1 | 2.693 |
| COC[CH]C=O | COC[CH-]C=O | 2.078 |
| COc1ccc(C(=O)[CH]C(C)=O)cc1 | COc1ccc(C(=O)[CH-]C(C)=O)cc1 | 2.892 |
| [CH2]C(=O)CC(=O)c1ccc(OC)cc1 | [CH2-]C(=O)CC(=O)c1ccc(OC)cc1 | 2.260 |
| COc1ccc(C(=O)[CH]c2cccs2)cc1 | COc1ccc(C(=O)[CH-]c2cccs2)cc1 | 2.130 |